## Geometry and vibrations, calculated (isolated molecules, Å, at the energy minimum)

### C[Si](C)(C)[C@@]1(CO)CC[C@@H](O)C1, C9H20O2Si

32
C[Si](C)(C)[C@@]1(CO)CC[C@@H](O)C1 C9H20O2Si
C 2.3181 0.7515 -1.4330
Si 0.4602 0.7300 -1.1937
C -0.3627 0.2980 -2.8203
C -0.0999 2.4285 -0.6651
C 0.0093 -0.5620 0.1166
C 0.3928 -1.9418 -0.3959
O 0.1324 -2.9180 0.6160
C 0.7327 -0.2637 1.4605
C -0.3039 -0.5638 2.5443
C -1.6101 -0.0893 1.9246
O -1.6972 1.3377 1.9270
C -1.5087 -0.5299 0.4698
H 2.6947 -0.1976 -1.8170
H 2.5983 1.5287 -2.1465
H 2.8354 0.9623 -0.4956
H -1.4449 0.2144 -2.7076
H -0.1682 1.0761 -3.5607
H 0.0053 -0.6442 -3.2289
H -1.1799 2.4786 -0.5334
H 0.1890 3.1555 -1.4271
H 0.3529 2.7300 0.2793
H 1.4557 -1.9633 -0.6583
H -0.1868 -2.1790 -1.2941
H 0.3668 -3.7792 0.2673
H 1.0269 0.7858 1.5225
H 1.6339 -0.8667 1.5688
H -0.3609 -1.6385 2.7138
H -0.0960 -0.0695 3.4952
H -2.4899 -0.5107 2.4170
H -1.6710 1.6308 2.8402
H -1.9277 -1.5318 0.3720
H -2.0967 0.1413 -0.1575

Vibrational wavenumbers, cm⁻¹: 38, 86, 112, 131, 142, 151, 159, 165, 179, 191, 205, 220, 233, 261, 283, 299, 302, 357, 376, 408, 423, 540, 636, 678, 695, 696, 700, 759, 765, 770, 834, 856, 861, 861, 863, 885, 926, 978, 994, 999, 1043, 1072, 1079, 1099, 1145, 1199, 1223, 1235, 1258, 1267, 1285, 1290, 1299, 1309, 1324, 1345, 1356, 1373, 1417, 1442, 1452, 1454, 1460, 1468, 1472, 1476, 1478, 1485, 1498, 1520, 2995, 3024, 3024, 3031, 3031, 3037, 3040, 3048, 3055, 3093, 3098, 3104, 3105, 3108, 3109, 3111, 3112, 3128, 3835, 3852
Zero-point energy: 175.5 kcal/mol
Entropy at 298.15 K (vibrations below 60 cm^-1 counted as 60): 515.7 J/(mol K)
Rotational constants (GHz): 0.990, 0.710, 0.546

### OC[C@@H](Cc1cccs1)Oc1ccccc1, C13H14O2S

30
OC[C@@H](Cc1cccs1)Oc1ccccc1 C13H14O2S
O -0.3538 3.1631 -0.5821
C -1.2514 2.0740 -0.5011
C -0.5609 0.7985 -0.0594
C 0.5584 0.3756 -1.0134
C 0.0269 -0.1617 -2.3024
C -0.1418 0.4924 -3.4914
C -0.7312 -0.3218 -4.4986
C -1.0066 -1.5826 -4.0550
S -0.5452 -1.7826 -2.4177
O -0.0263 1.0972 1.2288
C 0.3432 0.0671 2.0442
C 0.9621 0.4413 3.2375
C 1.3580 -0.5257 4.1466
C 1.1469 -1.8767 3.8784
C 0.5333 -2.2419 2.6902
C 0.1271 -1.2800 1.7658
H 0.0424 3.2625 0.2873
H -1.6670 1.9324 -1.4968
H -2.0682 2.2890 0.1920
H -1.3168 0.0121 0.0217
H 1.1854 -0.3669 -0.5201
H 1.1774 1.2490 -1.2154
H 0.1510 1.5225 -3.6338
H -0.9356 0.0108 -5.5042
H -1.4388 -2.4029 -4.6018
H 1.1190 1.4925 3.4320
H 1.8353 -0.2238 5.0680
H 1.4594 -2.6305 4.5860
H 0.3645 -3.2856 2.4655
H -0.3462 -1.5974 0.8492

Vibrational wavenumbers, cm⁻¹: 20, 31, 38, 75, 86, 104, 162, 213, 239, 265, 290, 331, 374, 397, 420, 471, 510, 517, 550, 579, 619, 633, 662, 704, 706, 720, 763, 764, 819, 834, 843, 869, 873, 901, 918, 956, 976, 979, 997, 1015, 1047, 1052, 1068, 1090, 1100, 1105, 1135, 1168, 1171, 1197, 1221, 1246, 1273, 1285, 1315, 1327, 1359, 1366, 1391, 1396, 1411, 1435, 1482, 1489, 1493, 1505, 1532, 1582, 1637, 1651, 3031, 3044, 3065, 3117, 3118, 3184, 3191, 3204, 3206, 3210, 3215, 3225, 3256, 3824
Zero-point energy: 152.5 kcal/mol
Entropy at 298.15 K (vibrations below 60 cm^-1 counted as 60): 509.3 J/(mol K)
Rotational constants (GHz): 0.834, 0.277, 0.217